Heats of reaction, computed (gas phase, 298.15 K, machine-learned potential, ±0.03 eV)

| reaction | type | reaction enthalpy (eV) |
| --- | --- | --- |
| C=CCc1cccc(CCl)c1 = C#CCc1cccc(CCl)c1 + hydrogen ([H][H]) | reverse of the hydrogenation of the C#C bond to C=C | 1.798 |
| O=CC1COC(Cl)O1 + hydrogen chloride (Cl) = O=CC1COCO1 + chlorine (ClCl) | reverse of the chlorination of a saturated carbon | 1.542 |
| CP(C)C(C)(Cl)CC=O + hydrogen chloride (Cl) = CC(CC=O)P(C)C + chlorine (ClCl) | reverse of the chlorination of a saturated carbon | 1.320 |
| COc1cc(C(C)(O)O)cc(C(F)(F)F)c1 = COc1cc(C(C)=O)cc(C(F)(F)F)c1 + water (O) | reverse of the hydration of the carbonyl group | 0.130 |
| Clc1cccc(CCNCBr)c1 + hydrogen chloride (Cl) = BrCNCCc1ccccc1 + chlorine (ClCl) | reverse of the chlorination of the aromatic ring | 1.275 |
| CC(=O)OC(C)CC(C)(C)C + isobutane (CC(C)C) = CC(=O)OC(CC(C)(C)C)C(C)(C)C + methane (C) | reverse of the exchange of groups with methane | -0.171 |
| CC(=O)COC(=O)Cc1ccccc1[N+](=O)[O-] + water (O) = CC(=O)COC(=O)Cc1ccccc1 + nitric acid (O[N+](=O)[O-]) | reverse of the nitration of the aromatic ring with nitric acid | 1.257 |
| COCC(C)=O + carbon dioxide (O=C=O) = CC(=O)COCC(=O)O | reverse of the loss of carbon dioxide | 0.322 |
| COCCC(C)Cc1cccc(Cl)c1 + hydrogen chloride (Cl) = COCCC(C)Cc1ccccc1 + chlorine (ClCl) | reverse of the chlorination of the aromatic ring | 1.295 |
| CCOc1ccc(B(O)O)c(C)c1N + NNCC1CC1 = CCOc1ccc(B(O)O)c(C(NN)C2CC2)c1N + methane (C) | reverse of the exchange of groups with methane | -0.358 |
| CS(=O)(=O)c1cc([N+](=O)[O-])c(S(C)(=O)=O)s1 + water (O) = CS(=O)(=O)c1ccc(S(C)(=O)=O)s1 + nitric acid (O[N+](=O)[O-]) | reverse of the nitration of the aromatic ring with nitric acid | 0.938 |
| Clc1cccc(C2CCCC2Cl)c1 + hydrogen chloride (Cl) = ClC1CCCC1c1ccccc1 + chlorine (ClCl) | reverse of the chlorination of the aromatic ring | 1.273 |